Electron affinities of radicals, calculated (gas phase, 298.15 K, ±2 kJ/mol):

{"radical": "C=CC[N]C(=O)NCC=C", "anion": "C=CC[N-]C(=O)NCC=C", "electron_affinity_kj_per_mol": 249.7}
{"radical": "[N-]=[N+]=CC=CC([NH])=O", "anion": "[N-]=[N+]=CC=CC([NH-])=O", "electron_affinity_kj_per_mol": 294.9}
{"radical": "[CH2]C(=O)Nc1cc(C(N)=O)no1", "anion": "[CH2-]C(=O)Nc1cc(C(N)=O)no1", "electron_affinity_kj_per_mol": 232.9}
{"radical": "CC(=O)[N]c1cc(C(N)=O)no1", "anion": "CC(=O)[N-]c1cc(C(N)=O)no1", "electron_affinity_kj_per_mol": 321.4}
{"radical": "CC(=O)Nc1cc(C([NH])=O)no1", "anion": "CC(=O)Nc1cc(C([NH-])=O)no1", "electron_affinity_kj_per_mol": 325.7}
{"radical": "[O]C1CCCC1Cl", "anion": "[O-]C1CCCC1Cl", "electron_affinity_kj_per_mol": 227.9}
{"radical": "[CH2]S(=O)(=O)CC(=O)Nc1cccc(S)c1", "anion": "[CH2-]S(=O)(=O)CC(=O)Nc1cccc(S)c1", "electron_affinity_kj_per_mol": 283.1}
{"radical": "CS(=O)(=O)[CH]C(=O)Nc1cccc(S)c1", "anion": "CS(=O)(=O)[CH-]C(=O)Nc1cccc(S)c1", "electron_affinity_kj_per_mol": 328.9}
{"radical": "CS(=O)(=O)CC(=O)[N]c1cccc(S)c1", "anion": "CS(=O)(=O)CC(=O)[N-]c1cccc(S)c1", "electron_affinity_kj_per_mol": 325.1}
{"radical": "CS(=O)(=O)CC(=O)Nc1cccc([S])c1", "anion": "CS(=O)(=O)CC(=O)Nc1cccc([S-])c1", "electron_affinity_kj_per_mol": 257.0}
{"radical": "[CH2]S(=O)(=O)C1NC(C=O)CC1C#N", "anion": "[CH2-]S(=O)(=O)C1NC(C=O)CC1C#N", "electron_affinity_kj_per_mol": 267.1}
{"radical": "CS(=O)(=O)[C]1NC(C=O)CC1C#N", "anion": "CS(=O)(=O)[C-]1NC(C=O)CC1C#N", "electron_affinity_kj_per_mol": 202.1}
{"radical": "CS(=O)(=O)C1N[C](C=O)CC1C#N", "anion": "CS(=O)(=O)C1N[C-](C=O)CC1C#N", "electron_affinity_kj_per_mol": 184.2}
{"radical": "CS(=O)(=O)C1NC(C=O)C[C]1C#N", "anion": "CS(=O)(=O)C1NC(C=O)C[C-]1C#N", "electron_affinity_kj_per_mol": 243.2}